Computed conformers (gas phase, atoms numbered as in the SMILES, hydrogens last, ±0.1 kcal/mol):

C(#Cc1ccccc1Nc1ncns1)c1ncc2cnncc2n1:

conformer	shape	relative energy (kcal/mol)
1	C7-C8-N9-C10 0°; C8-N9-C10-N11 0°	0.00
2	C7-C8-N9-C10 0°; C8-N9-C10-N11 -1°	0.14
3	C7-C8-N9-C10 -1°; C8-N9-C10-N11 -1°	0.15
4	C7-C8-N9-C10 -17°; C8-N9-C10-N11 -176°	0.85
5	C7-C8-N9-C10 -11°; C8-N9-C10-N11 -179°	0.86

Nc1ccc([C@H](CO)COc2ccccc2)cc1:

conformer	shape	relative energy (kcal/mol)
1	H19-N1-C2-C3 27°; C4-C5-C6-C7 -136°; C5-C6-C7-O8 -79°; C6-C7-O8-H26 -78°; C5-C6-C9-O10 176°	0.00
2	H19-N1-C2-C3 -156°; C4-C5-C6-C7 -111°; C5-C6-C7-O8 61°; C6-C7-O8-H26 -58°; C5-C6-C9-O10 71°	0.22
3	H19-N1-C2-C3 156°; C4-C5-C6-C7 -119°; C5-C6-C7-O8 60°; C6-C7-O8-H26 -55°; C5-C6-C9-O10 -173°	0.40
4	H19-N1-C2-C3 -156°; C4-C5-C6-C7 48°; C5-C6-C7-O8 -78°; C6-C7-O8-H26 -76°; C5-C6-C9-O10 169°	0.43
5	H19-N1-C2-C3 -27°; C4-C5-C6-C7 -118°; C5-C6-C7-O8 174°; C6-C7-O8-H26 171°; C5-C6-C9-O10 68°	0.66